Calculated vibrations (isolated molecules, harmonic)

C[Si](C)(C/C=N/c1cc2nnoc2cn1)c1nnccc1Cl, C13H13ClN6OSi:

Harmonic vibrations (cm^-1): 10, 17, 20, 42, 64, 75, 108, 127, 133, 148, 159, 177, 178, 193, 199, 225, 236, 264, 302, 325, 359, 375, 402, 407, 420, 451, 451, 466, 530, 560, 594, 621, 635, 680, 689, 695, 707, 715, 742, 761, 782, 783, 785, 806, 818, 839, 860, 865, 882, 891, 925, 948, 988, 990, 1000, 1027, 1034, 1088, 1131, 1147, 1156, 1159, 1197, 1206, 1247, 1264, 1291, 1295, 1299, 1329, 1343, 1373, 1422, 1445, 1453, 1457, 1459, 1463, 1464, 1471, 1489, 1560, 1596, 1632, 1648, 1680, 3032, 3033, 3051, 3077, 3110, 3118, 3121, 3130, 3134, 3192, 3197, 3215, 3232
Zero-point energy: 157.1 kcal/mol
Entropy at 298.15 K (vibrations below 60 cm^-1 counted as 60): 631.8 J/(mol K)
Rotational constants (GHz): 0.430, 0.148, 0.132

C[Si](C)(C/C=N\c1cc2nnoc2cn1)c1nnccc1Cl, C13H13ClN6OSi:

Harmonic vibrations (cm^-1): 18, 37, 47, 59, 77, 95, 105, 123, 131, 152, 163, 169, 194, 212, 219, 231, 248, 273, 296, 324, 370, 397, 407, 411, 435, 447, 450, 527, 539, 561, 593, 617, 633, 676, 688, 695, 705, 726, 758, 764, 779, 781, 790, 802, 811, 826, 859, 861, 873, 894, 920, 939, 958, 987, 991, 1008, 1027, 1088, 1129, 1138, 1154, 1158, 1188, 1203, 1245, 1262, 1289, 1292, 1298, 1309, 1340, 1420, 1421, 1443, 1453, 1456, 1460, 1465, 1469, 1472, 1490, 1557, 1592, 1627, 1654, 1698, 3033, 3033, 3050, 3104, 3110, 3117, 3132, 3133, 3136, 3196, 3199, 3212, 3233
Zero-point energy: 157.4 kcal/mol
Entropy at 298.15 K (vibrations below 60 cm^-1 counted as 60): 621.2 J/(mol K)
Rotational constants (GHz): 0.406, 0.229, 0.210

C[Si](C)(C/C=N/c1ccccc1)c1cc[nH]c1/C=N/c1ncno1, C17H19N5OSi:

Harmonic vibrations (cm^-1): 21, 40, 43, 52, 65, 69, 79, 96, 111, 124, 136, 152, 162, 164, 176, 188, 200, 220, 224, 263, 270, 320, 344, 386, 394, 413, 417, 428, 444, 532, 561, 600, 602, 624, 643, 654, 665, 683, 695, 697, 707, 738, 743, 767, 768, 776, 778, 802, 835, 848, 858, 870, 882, 883, 917, 921, 923, 934, 973, 974, 983, 1001, 1010, 1016, 1034, 1044, 1047, 1057, 1098, 1107, 1156, 1167, 1171, 1186, 1198, 1211, 1219, 1246, 1274, 1291, 1298, 1312, 1317, 1332, 1349, 1355, 1389, 1439, 1449, 1460, 1461, 1463, 1469, 1473, 1484, 1487, 1511, 1525, 1561, 1598, 1627, 1642, 1645, 1688, 3004, 3027, 3028, 3030, 3103, 3107, 3114, 3115, 3116, 3131, 3177, 3186, 3192, 3200, 3209, 3244, 3265, 3269, 3644
Zero-point energy: 211.4 kcal/mol
Entropy at 298.15 K (vibrations below 60 cm^-1 counted as 60): 671.0 J/(mol K)
Rotational constants (GHz): 0.365, 0.168, 0.143

C[Si](C)(C/C=N\c1ccccc1)c1cc[nH]c1/C=N\c1ncno1, C17H19N5OSi:

Harmonic vibrations (cm^-1): 14, 34, 44, 57, 61, 69, 86, 87, 111, 132, 144, 156, 162, 180, 183, 194, 213, 227, 255, 265, 289, 302, 338, 383, 413, 426, 460, 494, 497, 551, 612, 623, 626, 628, 646, 662, 681, 686, 697, 701, 710, 749, 770, 776, 783, 790, 802, 813, 834, 837, 848, 857, 867, 899, 916, 920, 922, 948, 953, 974, 980, 981, 1000, 1011, 1015, 1027, 1034, 1046, 1095, 1108, 1165, 1170, 1186, 1188, 1193, 1206, 1220, 1235, 1256, 1291, 1297, 1312, 1316, 1350, 1359, 1380, 1429, 1430, 1447, 1459, 1462, 1463, 1469, 1474, 1482, 1498, 1517, 1522, 1555, 1601, 1624, 1641, 1644, 1700, 3028, 3029, 3037, 3090, 3110, 3110, 3111, 3115, 3117, 3133, 3172, 3179, 3188, 3195, 3203, 3243, 3263, 3266, 3373
Zero-point energy: 211.8 kcal/mol
Entropy at 298.15 K (vibrations below 60 cm^-1 counted as 60): 662.6 J/(mol K)
Rotational constants (GHz): 0.374, 0.186, 0.159

C[Si](C)(CC=O)COc1ccncc1, C10H15NO2Si:

Harmonic vibrations (cm^-1): 22, 32, 50, 65, 80, 101, 146, 148, 159, 169, 195, 210, 223, 236, 276, 315, 398, 436, 506, 542, 561, 614, 670, 691, 701, 718, 730, 743, 746, 818, 825, 841, 851, 853, 875, 884, 965, 970, 1001, 1006, 1017, 1055, 1074, 1108, 1158, 1183, 1233, 1240, 1262, 1293, 1300, 1305, 1328, 1362, 1419, 1444, 1447, 1459, 1462, 1467, 1472, 1483, 1532, 1622, 1639, 1758, 2924, 2996, 3030, 3031, 3045, 3050, 3114, 3115, 3119, 3119, 3121, 3172, 3178, 3211, 3227
Zero-point energy: 145.7 kcal/mol
Entropy at 298.15 K (vibrations below 60 cm^-1 counted as 60): 540.4 J/(mol K)
Rotational constants (GHz): 1.096, 0.293, 0.275

C[Si](C)(CC=O)c1ccsc1, C8H12OSSi:

Harmonic vibrations (cm^-1): 33, 39, 79, 86, 111, 152, 161, 174, 189, 194, 228, 283, 329, 385, 465, 509, 615, 617, 641, 694, 699, 711, 736, 773, 793, 813, 827, 860, 863, 877, 912, 917, 960, 1013, 1110, 1132, 1152, 1179, 1232, 1291, 1296, 1376, 1420, 1424, 1445, 1458, 1462, 1467, 1472, 1529, 1756, 2930, 3030, 3031, 3050, 3115, 3115, 3116, 3120, 3121, 3200, 3232, 3251
Zero-point energy: 111.9 kcal/mol
Entropy at 298.15 K (vibrations below 60 cm^-1 counted as 60): 486.9 J/(mol K)
Rotational constants (GHz): 1.210, 0.569, 0.463